# Conformers (calculated, isolated molecules, atoms numbered as in the SMILES, hydrogens last, machine-learned potential, ±0.4 kJ/mol)

## CS(=O)(=O)c1ncccc1C#N

{"conformer": "1", "shape": "C1-S2-C5-N6 0°", "delta_e_kj_per_mol": 0.00}
{"conformer": "2", "shape": "C1-S2-C5-N6 110°", "delta_e_kj_per_mol": 7.52}

## CSc1cccnc1C=O

{"conformer": "1", "shape": "C1-S2-C3-C4 117°; N7-C8-C9-O10 -174°", "delta_e_kj_per_mol": 0.00}
{"conformer": "2", "shape": "C1-S2-C3-C4 113°; N7-C8-C9-O10 -22°", "delta_e_kj_per_mol": 11.30}